Electron affinities of radicals (computed, gas phase, 298.15 K, machine-learned potential, ±0.5 kcal/mol)

| radical | anion | electron affinity (kcal/mol) |
| --- | --- | --- |
| [CH2]C(=O)CCC(=N)N | [CH2-]C(=O)CCC(=N)N | 56.1 |
| CC(=O)[CH]CC(=N)N | CC(=O)[CH-]CC(=N)N | 53.5 |
| CC(=O)CCC([NH])=N | CC(=O)CCC(=N)[NH-] | 55.9 |
| [CH2]C(=O)CCC=N | [CH2-]C(=O)CCC=N | 47.9 |
| CC(=O)[CH]CC=N | CC(=O)[CH-]CC=N | 46.6 |
| [CH2]C(=O)NCC(=N)O | [CH2-]C(=O)NCC(=N)O | 51.3 |
| CC(=O)[N]CC(=N)O | CC(=O)[N-]CC(=N)O | 81.3 |
| CC(=O)NCC(=N)[O] | CC(=O)NCC(=N)[O-] | 79.7 |
| [CH2]C(=O)NCC=N | [CH2-]C(=O)NCC=N | 39.4 |
| CC(=O)[N]CC=N | CC(=O)[N-]CC=N | 72.3 |
| [CH2]C(=O)OCC(=N)O | [CH2-]C(=O)OCC(=N)O | 61.1 |
| CC(=O)OCC(=N)[O] | CC(=O)OCC(=N)[O-] | 72.5 |
| [CH2]C(=O)OCC=N | [CH2-]C(=O)OCC=N | 48.4 |
| CC(C)C(=N)C[CH]C#N | CC(C)C(=N)C[CH-]C#N | 41.0 |